# Reaction thermochemistry (computed, gas phase, 298.15 K, ±0.02 eV)

reaction: ΔH (eV)
CSCC(C)F + methane, C = CC(C)F + dimethyl sulfide, CSC: 0.100
CSCC(C)F + chlorine, ClCl = CSCC(F)CCl + hydrogen chloride, Cl: -1.170
CSCC(C)N(C)C + hydrogen peroxide, OO = CC(CS(C)=O)N(C)C + water, O: -2.314
CSCC(C)N(C)C + methane, C = CC(C)N(C)C + dimethyl sulfide, CSC: 0.136
CSCC(C)O = CC=CSC + water, O: 0.509
CSCC(C)O + chlorine, ClCl = CSCC(C)(O)Cl + hydrogen chloride, Cl: -1.518